# Acidities, computed (gas phase, 298.15 K, ±2 kJ/mol)

## CC(=O)Nc1ccncc1S(C)(=O)=O

ion formed: atom | deprotonation enthalpy (kJ/mol)
CC(=O)[N-]c1ccncc1S(C)(=O)=O: N | 1393
[CH2-]S(=O)(=O)c1cnccc1NC(C)=O: C | 1466
[CH2-]C(=O)Nc1ccncc1S(C)(=O)=O: C | 1476

## CC(=O)Nc1cnccc1C#N

CC(=O)[N-]c1cnccc1C#N: N | 1400
[CH2-]C(=O)Nc1cnccc1C#N: C | 1485

## CC(=O)Nc1cnccc1C(=O)O

CC(=O)Nc1cnccc1C(=O)[O-]: O | 1343
CC(=O)[N-]c1cnccc1C(=O)O: N | 1442
[CH2-]C(=O)Nc1cnccc1C(=O)O: C | 1505

## CC(=O)Nc1cnccc1C(C)(C)C

CC(=O)[N-]c1cnccc1C(C)(C)C: N | 1423
[CH2-]C(=O)Nc1cnccc1C(C)(C)C: C | 1525